Conformers (calculated, isolated molecules, atoms numbered as in the SMILES, hydrogens last, machine-learned potential, ±0.4 kJ/mol):

**C[Si](C)(C)[C@@H]1CC[C@@](CCO)(C(=O)N[C@H]2CC[C@@H](B(O)O)C2)[C@H]1N**

conformer: shape | ΔE (kJ/mol)
1: C1-Si2-C5-C6 -56°; C7-C8-C9-C10 179°; C8-C9-C10-O11 -78°; C9-C10-O11-H43 77°; C7-C8-C12-O13 162°; hydrogen bond O11-H···O13 1.92 Å; hydrogen bond N24-H···O13 2.24 Å | 0.0
2: C1-Si2-C5-C6 172°; C7-C8-C9-C10 176°; C8-C9-C10-O11 -173°; C9-C10-O11-H43 -57°; C7-C8-C12-O13 -54°; hydrogen bond N14-H···N24 1.91 Å | 2.9
3: C1-Si2-C5-C6 -45°; C7-C8-C9-C10 65°; C8-C9-C10-O11 179°; C9-C10-O11-H43 60°; C7-C8-C12-O13 -180°; hydrogen bond N24-H···O13 2.25 Å | 8.4
4: C1-Si2-C5-C6 -177°; C7-C8-C9-C10 177°; C8-C9-C10-O11 169°; C9-C10-O11-H43 67°; C7-C8-C12-O13 161°; hydrogen bond N24-H···O13 2.23 Å | 10.9
5: C1-Si2-C5-C6 54°; C7-C8-C9-C10 64°; C8-C9-C10-O11 -175°; C9-C10-O11-H43 -171°; C7-C8-C12-O13 -157° | 14.2

**C[Si](C)(C)[C@@H]1CC[C@@](CCO)(C(=O)N[C@H]2CC[C@H](B(O)O)C2)[C@@H]1N**

1: C1-Si2-C5-C6 50°; C7-C8-C9-C10 172°; C8-C9-C10-O11 51°; C9-C10-O11-H43 -79°; C7-C8-C12-O13 165°; hydrogen bond O11-H···O13 2.03 Å | 0.0
2: C1-Si2-C5-C6 170°; C7-C8-C9-C10 168°; C8-C9-C10-O11 53°; C9-C10-O11-H43 75°; C7-C8-C12-O13 -19°; hydrogen bond N14-H···O11 2.10 Å | 5.9
3: C1-Si2-C5-C6 176°; C7-C8-C9-C10 -180°; C8-C9-C10-O11 176°; C9-C10-O11-H43 176°; C7-C8-C12-O13 136° | 16.1
4: C1-Si2-C5-C6 174°; C7-C8-C9-C10 67°; C8-C9-C10-O11 -179°; C9-C10-O11-H43 61°; C7-C8-C12-O13 174° | 19.7
5: C1-Si2-C5-C6 -68°; C7-C8-C9-C10 -26°; C8-C9-C10-O11 -173°; C9-C10-O11-H43 -55°; C7-C8-C12-O13 172° | 31.5

**O=[N+]([O-])c1ccc(-c2cccc(C(F)F)c2)cc1**

1: O1-N2-C4-C5 -180°; C6-C7-C8-C9 38°; C11-C12-C13-F14 157° | 0.0
2: O1-N2-C4-C5 -177°; C6-C7-C8-C9 -140°; C11-C12-C13-F14 136° | 0.3
3: O1-N2-C4-C5 0°; C6-C7-C8-C9 39°; C11-C12-C13-F14 -31° | 0.6